Conformers, computed (isolated molecules, atoms numbered as in the SMILES, hydrogens last, from a machine-learned potential, ±0.1 kcal/mol)

O=[N+]([O-])CO/C=C\Cl:

conformer: shape | ΔE (kcal/mol)
1: O1-N2-C4-O5 -170°; N2-C4-O5-C6 -78°; C4-O5-C6-C7 -175° | 0.00
2: O1-N2-C4-O5 -178°; N2-C4-O5-C6 -80°; C4-O5-C6-C7 5° | 1.49
3: O1-N2-C4-O5 -89°; N2-C4-O5-C6 179°; C4-O5-C6-C7 0° | 5.76

O=[N+]([O-])CO/C=C\Oc1ccccc1:

1: O1-N2-C4-O5 -177°; N2-C4-O5-C6 76°; C4-O5-C6-C7 -9°; C6-C7-O8-C9 -136°; C7-O8-C9-C10 -158° | 0.00
2: O1-N2-C4-O5 -9°; N2-C4-O5-C6 -82°; C4-O5-C6-C7 15°; C6-C7-O8-C9 -137°; C7-O8-C9-C10 -168° | 0.56
3: O1-N2-C4-O5 -7°; N2-C4-O5-C6 78°; C4-O5-C6-C7 -168°; C6-C7-O8-C9 146°; C7-O8-C9-C10 156° | 2.20
4: O1-N2-C4-O5 -177°; N2-C4-O5-C6 -78°; C4-O5-C6-C7 157°; C6-C7-O8-C9 -145°; C7-O8-C9-C10 26° | 2.26
5: O1-N2-C4-O5 -172°; N2-C4-O5-C6 -77°; C4-O5-C6-C7 177°; C6-C7-O8-C9 -58°; C7-O8-C9-C10 -14° | 2.70

O=[N+]([O-])CO/C=C/[SiH3]:

1: O1-N2-C4-O5 -15°; N2-C4-O5-C6 -75°; C4-O5-C6-C7 4° | 0.00
2: O1-N2-C4-O5 -171°; N2-C4-O5-C6 -78°; C4-O5-C6-C7 177° | 1.07
3: O1-N2-C4-O5 -90°; N2-C4-O5-C6 180°; C4-O5-C6-C7 0° | 4.04

O=[N+]([O-])CO/C=C/c1ccc(C(F)(F)F)cc1:

1: O1-N2-C4-O5 -17°; N2-C4-O5-C6 -75°; C4-O5-C6-C7 6°; C6-C7-C8-C9 -155°; C10-C11-C12-F13 153° | 0.00
2: O1-N2-C4-O5 -10°; N2-C4-O5-C6 77°; C4-O5-C6-C7 173°; C6-C7-C8-C9 156°; C10-C11-C12-F13 -148° | 0.60
3: O1-N2-C4-O5 -10°; N2-C4-O5-C6 77°; C4-O5-C6-C7 172°; C6-C7-C8-C9 154°; C10-C11-C12-F13 -176° | 0.64
4: O1-N2-C4-O5 -171°; N2-C4-O5-C6 -78°; C4-O5-C6-C7 178°; C6-C7-C8-C9 -5°; C10-C11-C12-F13 151° | 0.81
5: O1-N2-C4-O5 -9°; N2-C4-O5-C6 78°; C4-O5-C6-C7 -171°; C6-C7-C8-C9 -159°; C10-C11-C12-F13 48° | 0.83

O=[N+]([O-])CO/C=C\c1ccc(C(F)(F)F)cc1:

1: O1-N2-C4-O5 -175°; N2-C4-O5-C6 -79°; C4-O5-C6-C7 177°; C6-C7-C8-C9 -6°; C10-C11-C12-F13 -104° | 0.00
2: O1-N2-C4-O5 -8°; N2-C4-O5-C6 79°; C4-O5-C6-C7 -177°; C6-C7-C8-C9 -173°; C10-C11-C12-F13 -171° | 0.00
3: O1-N2-C4-O5 -10°; N2-C4-O5-C6 79°; C4-O5-C6-C7 -179°; C6-C7-C8-C9 -173°; C10-C11-C12-F13 -72° | 0.00
4: O1-N2-C4-O5 -173°; N2-C4-O5-C6 -79°; C4-O5-C6-C7 -179°; C6-C7-C8-C9 173°; C10-C11-C12-F13 -57° | 0.01
5: O1-N2-C4-O5 173°; N2-C4-O5-C6 78°; C4-O5-C6-C7 -175°; C6-C7-C8-C9 177°; C10-C11-C12-F13 172° | 0.04

O=[N+]([O-])CO/C=C/c1ccc([N+](=O)[O-])cc1:

1: O1-N2-C4-O5 -16°; N2-C4-O5-C6 -75°; C4-O5-C6-C7 5°; C6-C7-C8-C9 -157°; C10-C11-N12-O13 -179° | 0.00
2: O1-N2-C4-O5 -168°; N2-C4-O5-C6 -78°; C4-O5-C6-C7 -177°; C6-C7-C8-C9 -159°; C10-C11-N12-O13 0° | 0.52
3: O1-N2-C4-O5 13°; N2-C4-O5-C6 -77°; C4-O5-C6-C7 179°; C6-C7-C8-C9 13°; C10-C11-N12-O13 0° | 0.58